Enthalpies of homolysis (calculated, gas phase, 298.15 K, machine-learned potential, ±0.5 kcal/mol)

**Clc1ccc(-c2cncs2)cc1**

| bond | radicals formed | enthalpy of homolysis (kcal/mol) |
| --- | --- | --- |
| C-Cl | [Cl] (chlorine atom) + [c]1ccc(-c2cncs2)cc1 | 97.1 |
| C-H | Clc1ccc(-c2cn[c]s2)cc1 + [H] (hydrogen atom) | 111.3 |
| C-H | Clc1c[c]c(-c2cncs2)cc1 + [H] (hydrogen atom) | 113.0 |
| C-H | Clc1ccc(-c2[c]ncs2)cc1 + [H] (hydrogen atom) | 113.9 |
| C-H | Clc1[c]cc(-c2cncs2)cc1 + [H] (hydrogen atom) | 114.6 |
| C-C | Clc1cc[c]cc1 + [c]1cncs1 | 124.4 |

**Clc1cncs1**

| bond | radicals formed | enthalpy of homolysis (kcal/mol) |
| --- | --- | --- |
| C-Cl | [Cl] (chlorine atom) + [c]1cncs1 | 97.6 |
| C-H | Clc1cn[c]s1 + [H] (hydrogen atom) | 110.9 |
| C-H | Clc1[c]ncs1 + [H] (hydrogen atom) | 115.9 |